Effects of one substituent (computed, gas phase, 298.15 K, ±0.5 kcal/mol):

Addition of methanol to the carbonyl group with CO

substituent: molecule | product | reaction enthalpy (kcal/mol)
4-fluorophenyl: O=C(O)C(O)C(=O)Cc1ccc(F)cc1 | COC(O)(Cc1ccc(F)cc1)C(O)C(=O)O | -10.8
dimethylphosphino: CP(C)CC(=O)C(O)C(=O)O | COC(O)(CP(C)C)C(O)C(=O)O | -8.1
vinyl: C=CCC(=O)C(O)C(=O)O | C=CCC(O)(OC)C(O)C(=O)O | -8.0
hydroxy: O=C(O)C(O)C(=O)CO | COC(O)(CO)C(O)C(=O)O | -6.8
trimethylsilyl: C[Si](C)(C)CC(=O)C(O)C(=O)O | COC(O)(C[Si](C)(C)C)C(O)C(=O)O | -4.1

Bond dissociation enthalpy

substituent: molecule | product | bond dissociation enthalpy (kcal/mol)
dihydroxyboryl: OCC(O)CB(O)O | OC[C](O)CB(O)O + [H] | 93.7
methylthio: CSCC(O)CO | CSC[C](O)CO + [H] | 93.8
vinyl: C=CCC(O)CO | C=CC[C](O)CO + [H] | 94.9
ethynyl: C#CCC(O)CO | C#CC[C](O)CO + [H] | 95.3
fluoro: OCC(O)CF | OC[C](O)CF + [H] | 95.5